Reaction enthalpies from bond strengths (calculated, isolated molecules, 298.15 K, bond dissociation enthalpies in kJ/mol, machine-learned potential, ±2 kJ/mol):

CCc1cscc1Br + methane (C) → bromomethane (CBr) + CCc1ccsc1; broken Br-C in CCc1cscc1Br 352.9, C-H in methane (C) 438.0; formed Br-C in bromomethane (CBr) 293.5, C-H in CCc1ccsc1 481.4; ΔH 790.9 - 774.9 = 16.0 kJ/mol